Electron affinities of radicals, calculated (gas phase, 298.15 K, ±0.5 kcal/mol):

radical	anion	electron affinity (kcal/mol)
[NH]CN1CCC(CO)C1	[NH-]CN1CCC(CO)C1	28.6
NCN1CCC(C[O])C1	NCN1CCC(C[O-])C1	47.9